Relaxed molecules: calculated positions (Å); atoms in the order of the SMILES, hydrogens last

CC(=O)[C@H]1CCC=C1c1ccc(C)cc1

atom x y z
C1 -0.339 2.977 -0.031
C2 -1.530 2.059 -0.139
O3 -2.525 2.226 0.532
C4 -1.449 0.916 -1.142
C5 -1.506 1.450 -2.595
C6 -0.067 1.379 -3.137
C7 0.609 0.437 -2.186
C8 -0.131 0.169 -1.099
C9 0.236 -0.678 0.043
C10 1.410 -1.445 0.043
C11 1.750 -2.228 1.131
C12 0.937 -2.282 2.268
C13 1.316 -3.145 3.437
C14 -0.229 -1.526 2.270
C15 -0.580 -0.738 1.175
H16 0.001 3.294 -1.017
H17 0.485 2.434 0.433
H18 -0.598 3.838 0.576
H19 -2.298 0.267 -0.925
H20 -1.932 2.451 -2.651
H21 -2.151 0.793 -3.175
H22 0.426 2.355 -3.128
H23 -0.034 1.027 -4.168
H24 1.605 0.055 -2.362
H25 2.059 -1.434 -0.822
H26 2.662 -2.813 1.103
H27 2.328 -2.925 3.775
H28 0.637 -2.992 4.274
H29 1.283 -4.201 3.167
H30 -0.878 -1.548 3.135
H31 -1.497 -0.168 1.216

Double bonds: C2=O3, C7=C8
Aromatic bonds: C9:C10, C9:C15, C10:C11, C11:C12, C12:C14, C14:C15

C=CC[C@H](C=O)/C=C/C(C)=O

atom x y z
C1 0.109 -2.479 -1.758
C2 0.912 -2.131 -0.755
C3 0.463 -1.945 0.660
C4 0.739 -0.528 1.161
C5 0.362 -0.370 2.625
O6 -0.175 -1.223 3.283
C7 -0.012 0.509 0.377
C8 0.516 1.657 -0.057
C9 -0.232 2.690 -0.811
C10 -1.685 2.454 -1.136
O11 0.338 3.707 -1.156
H12 0.482 -2.600 -2.765
H13 -0.946 -2.660 -1.593
H14 1.965 -1.959 -0.957
H15 0.977 -2.648 1.320
H16 -0.602 -2.157 0.749
H17 1.806 -0.295 1.096
H18 0.608 0.615 3.060
H19 -1.058 0.287 0.188
H20 1.559 1.893 0.115
H21 -1.805 1.539 -1.714
H22 -2.268 2.348 -0.221
H23 -2.056 3.299 -1.708

Double bonds: C1=C2, C5=O6, C7=C8, C9=O11

C4 [C@H]: H17, C5, C7 anticlockwise seen from C3
C7=C8 E: C4 and C9 on opposite sides